# Computed electron affinities of radicals (isolated molecules, 298.15 K, from a machine-learned potential, ±0.02 eV)

radical	anion	electron affinity (eV)
N#C[C]1CN(C(=O)O)CCO1	N#C[C-]1CN(C(=O)O)CCO1	1.682
N#CC1CN(C([O])=O)CCO1	N#CC1CN(C(=O)[O-])CCO1	3.942